# Enthalpies of isomers, calculated (gas phase, 298.15 K)

## C8H14Si2 (±0.02 eV)

isomer                    relative enthalpy (eV)
Cc1ccc([SiH2]C[SiH3])cc1  0.000
[SiH3][SiH2]CCc1ccccc1    0.526

## C9H7ClN2O (±0.02 eV)

isomer                         relative enthalpy (eV)
N#C[C@@H](Cc1ccc(Cl)cc1)N=O    2.519
N#Cc1ccc([C@@H](CCl)N=O)cc1    2.377
[N-]=[N+]=CC(=O)Cc1ccc(Cl)cc1  1.323
N#Cc1ccc(C[C@@H](Cl)N=O)cc1    2.329
N#C[C@@H](Cl)NC(=O)c1ccccc1    0.000

## C8H14ClN9O3SSi (±0.014 eV)

isomer                                                   relative enthalpy (eV)
C[Si](C)(C)N[C@@H](N)[C@@](S)(Cl)N(C(=O)c1nnno1)c1nnon1  0.000
C[Si](C)(C)N[C@@H](N)[C@](S)(Cl)N(C(=O)c1nnno1)c1nnon1   0.061

## C6H6BrF3 (±0.02 eV)

isomer                         relative enthalpy (eV)
CC#C[C@@H](Br)CC(F)(F)F        0.223
FC(F)(F)[C@@H]1C[C@H]1/C=C\Br  0.000
FC(F)(F)/C(=C/Br)C1CC1         0.221

## C9H12N2O (±0.01 eV)

isomer               relative enthalpy (eV)
CN(C)c1ccccc1/C=N/O  0.000
CN(C)c1ccccc1/C=N\O  0.077

## C11H19FO3 (±0.011 eV)

isomer                           relative enthalpy (eV)
CCO[C@@]1(C)OCCC[C@@H]1OC/C=C\F  0.031
CCO[C@@]1(C)OCCC[C@H]1OC/C=C\F   0.000
CCO[C@@]1(C)OCCC[C@@H]1OC/C=C/F  0.026
CCO[C@@]1(C)OCCC[C@H]1OC/C=C/F   0.112